Vibrations, computed (isolated molecules, harmonic)

**C#CCC[C@H](N=O)[Si](C)(C)C, C8H15NOSi**

Harmonic vibrations (cm^-1): 22, 39, 72, 104, 117, 144, 150, 158, 167, 180, 196, 211, 223, 260, 278, 332, 352, 360, 530, 610, 641, 649, 653, 683, 705, 707, 732, 761, 774, 811, 854, 866, 872, 874, 923, 1016, 1045, 1093, 1118, 1217, 1242, 1292, 1294, 1300, 1331, 1364, 1391, 1456, 1459, 1460, 1467, 1470, 1473, 1478, 1489, 1553, 2172, 3029, 3030, 3032, 3037, 3056, 3057, 3099, 3109, 3110, 3112, 3113, 3117, 3119, 3126, 3462
Zero-point energy: 555.1 kJ/mol
Entropy at 298.15 K (vibrations below 60 cm^-1 counted as 60): 514.3 J/(mol K)
Rotational constants (GHz): 1.277, 0.618, 0.529

**CS(=O)(=O)c1ccc2ccc([N+](=O)[O-])nc2c1, C10H8N2O4S**

Harmonic vibrations (cm^-1): 20, 28, 71, 96, 106, 171, 195, 219, 245, 258, 308, 314, 357, 361, 412, 451, 474, 498, 524, 548, 567, 608, 622, 652, 661, 749, 776, 788, 798, 828, 835, 876, 937, 947, 965, 976, 982, 990, 1004, 1089, 1130, 1162, 1179, 1191, 1216, 1270, 1314, 1353, 1363, 1378, 1387, 1414, 1459, 1461, 1463, 1472, 1533, 1606, 1627, 1644, 1663, 3059, 3165, 3176, 3188, 3194, 3212, 3214, 3252
Zero-point energy: 460.9 kJ/mol
Entropy at 298.15 K (vibrations below 60 cm^-1 counted as 60): 501.0 J/(mol K)
Rotational constants (GHz): 1.089, 0.209, 0.183

**C(=N/c1cn[nH]c1)/C1CCNCC1, C9H14N4**

Harmonic vibrations (cm^-1): 17, 89, 104, 131, 184, 236, 262, 301, 349, 402, 448, 481, 533, 546, 589, 646, 678, 682, 699, 804, 821, 825, 848, 867, 895, 928, 936, 938, 975, 1010, 1033, 1060, 1071, 1075, 1115, 1160, 1164, 1171, 1196, 1211, 1237, 1263, 1314, 1325, 1336, 1347, 1360, 1376, 1379, 1391, 1409, 1436, 1449, 1476, 1489, 1490, 1506, 1509, 1518, 1588, 1688, 2941, 2946, 3037, 3039, 3059, 3084, 3088, 3089, 3094, 3104, 3277, 3279, 3536, 3690
Zero-point energy: 613.9 kJ/mol
Entropy at 298.15 K (vibrations below 60 cm^-1 counted as 60): 433.1 J/(mol K)
Rotational constants (GHz): 2.253, 0.393, 0.372